Isomers of C13H14O2, calculated (isolated molecules, 298.15 K, machine-learned potential, ±0.2 kcal/mol)

| isomer | enthalpy above the lowest of these (kcal/mol) |
| --- | --- |
| c1coc([C@@H]2CC[C@H](c3ccco3)C2)c1 | 0.0 |
| c1coc([C@@H]2CC[C@@H](c3ccco3)C2)c1 | 0.0 |